Calculated conformers (gas phase, atoms numbered as in the SMILES, hydrogens last, from a machine-learned potential, ±0.004 eV):

C=CCC#CC1CCC1:

conformer: shape | energy above the lowest (eV)
- 1: C1-C2-C3-C4 0° | 0.000
- 2: C1-C2-C3-C4 0° | 0.000
- 3: C1-C2-C3-C4 0° | 0.003
- 4: C1-C2-C3-C4 124° | 0.031
- 5: C1-C2-C3-C4 -123° | 0.032

C=CCC#CCB(O)O:

- 1: C1-C2-C3-C4 4°; C5-C6-B7-O8 -176°; C6-B7-O8-H17 -180°; C6-B7-O9-H18 0° | 0.000
- 2: C1-C2-C3-C4 -121°; C5-C6-B7-O8 2°; C6-B7-O8-H17 0°; C6-B7-O9-H18 -180° | 0.024
- 3: C1-C2-C3-C4 125°; C5-C6-B7-O8 -177°; C6-B7-O8-H17 -180°; C6-B7-O9-H18 0° | 0.037

C=CCC#CCC#N:

- 1: C1-C2-C3-C4 0° | 0.000
- 2: C1-C2-C3-C4 2° | 0.010
- 3: C1-C2-C3-C4 0° | 0.011
- 4: C1-C2-C3-C4 -124° | 0.032
- 5: C1-C2-C3-C4 -122° | 0.034

C=CCC#CCC(F)(F)F:

- 1: C1-C2-C3-C4 0°; C5-C6-C7-F8 60° | 0.000
- 2: C1-C2-C3-C4 0°; C5-C6-C7-F8 -179° | 0.013
- 3: C1-C2-C3-C4 123°; C5-C6-C7-F8 -179° | 0.033
- 4: C1-C2-C3-C4 124°; C5-C6-C7-F8 61° | 0.036

C=CCC#CCCN:

- 1: C1-C2-C3-C4 -2°; C5-C6-C7-N8 61°; C6-C7-N8-H18 178° | 0.000
- 2: C1-C2-C3-C4 1°; C5-C6-C7-N8 59°; C6-C7-N8-H18 -55° | 0.003
- 3: C1-C2-C3-C4 -122°; C5-C6-C7-N8 59°; C6-C7-N8-H18 -56° | 0.032
- 4: C1-C2-C3-C4 0°; C5-C6-C7-N8 180°; C6-C7-N8-H18 59° | 0.038
- 5: C1-C2-C3-C4 -123°; C5-C6-C7-N8 -59°; C6-C7-N8-H18 55° | 0.040

C=CCC#CCCOC:

- 1: C1-C2-C3-C4 0°; C5-C6-C7-O8 -180°; C6-C7-O8-C9 180° | 0.000
- 2: C1-C2-C3-C4 0°; C5-C6-C7-O8 -179°; C6-C7-O8-C9 180° | 0.002
- 3: C1-C2-C3-C4 -1°; C5-C6-C7-O8 64°; C6-C7-O8-C9 -176° | 0.013
- 4: C1-C2-C3-C4 -123°; C5-C6-C7-O8 179°; C6-C7-O8-C9 -180° | 0.029
- 5: C1-C2-C3-C4 -123°; C5-C6-C7-O8 -179°; C6-C7-O8-C9 180° | 0.031